**Calculated bonds broken and formed (gas phase, 298.15 K, bond dissociation enthalpies in kJ/mol, from a machine-learned potential, ±2 kJ/mol)**

C=Cc1csc(N(C)C)n1 + hydrogen sulfide (S) -> C=Cc1csc(S)n1 + dimethylamine (CNC); broken C-N in C=Cc1csc(N(C)C)n1 417, S-H in hydrogen sulfide (S) 380; formed C-S in C=Cc1csc(S)n1 362, N-H in dimethylamine (CNC) 393; ΔH 797 - 755 = 42 kJ/mol

CC(=O)OC1CC(=O)N(C(C)=O)C1 + chloromethane (CCl) -> acetone (CC(C)=O) + CC(=O)OC1CC(=O)N(Cl)C1; broken C-N in CC(=O)OC1CC(=O)N(C(C)=O)C1 418, C-Cl in chloromethane (CCl) 350; formed C-C in acetone (CC(C)=O) 352, N-Cl in CC(=O)OC1CC(=O)N(Cl)C1 265; ΔH 768 - 617 = 151 kJ/mol